**Computed bond dissociation enthalpies (isolated molecules, 298.15 K, some bonds left out, ±2 kJ/mol)**

C=CCC=CC(=C)c1cccs1:

bond	radicals formed	bond dissociation enthalpy (kJ/mol)
C-C	[CH]=C + [CH2]C=CC(=C)c1cccs1	339.1
C-C	[CH2]C=C + [CH]=CC(=C)c1cccs1	365.7
C-C	[CH]=CCC=C + C=[C]c1cccs1	442.4
C-C	C=[C]C=CCC=C + [c]1cccs1	462.3
C-H	[CH]=CCC=CC(=C)c1cccs1 + [H]	466.7
C-H	C=[C]CC=CC(=C)c1cccs1 + [H]	451.5
C-H	C=C[CH]C=CC(=C)c1cccs1 + [H]	303.3
C-H	C=CC[C]=CC(=C)c1cccs1 + [H]	453.8
C-H	C=CCC=[C]C(=C)c1cccs1 + [H]	428.4
C-H	[CH]=C(C=CCC=C)c1cccs1 + [H]	472.9
C-H	C=CCC=CC(=C)c1[c]ccs1 + [H]	480.0
C-H	C=CCC=CC(=C)c1c[c]cs1 + [H]	482.3
C-H	C=CCC=CC(=C)c1cc[c]s1 + [H]	491.9

OCCc1c[nH]cn1:

bond	radicals formed	bond dissociation enthalpy (kJ/mol)
C-O	[OH] + [CH2]Cc1c[nH]cn1	409.7
C-C	[CH2]O + [CH2]c1c[nH]cn1	331.0
C-C	[CH2]CO + [c]1c[nH]cn1	470.3
O-H	[O]CCc1c[nH]cn1 + [H]	449.5
C-H	O[CH]Cc1c[nH]cn1 + [H]	394.0
C-H	OC[CH]c1c[nH]cn1 + [H]	379.2
C-H	OCCc1[c][nH]cn1 + [H]	505.7
N-H	OCCC1=C[N]C=N1 + [H]	393.5
C-H	OCCc1c[nH][c]n1 + [H]	490.9

O=C(O)N(c1ccc(F)cc1)C1CO1:

bond	radicals formed	bond dissociation enthalpy (kJ/mol)
C-O	O=[C]N(c1ccc(F)cc1)C1CO1 + [OH]	453.4
C-N	O=[C]O + Fc1ccc([N]C2CO2)cc1	353.1
C-N	O=C(O)[N]C1CO1 + Fc1cc[c]cc1	436.3
C-F	O=C(O)N(c1cc[c]cc1)C1CO1 + [F]	529.4
C-N	O=C(O)[N]c1ccc(F)cc1 + [CH]1CO1	367.2
O-H	[O]C(=O)N(c1ccc(F)cc1)C1CO1 + [H]	455.9
C-H	O=C(O)N(c1[c]cc(F)cc1)C1CO1 + [H]	479.2
C-H	O=C(O)N(c1c[c]c(F)cc1)C1CO1 + [H]	482.9
C-H	O=C(O)N([C]1CO1)c1ccc(F)cc1 + [H]	433.8
C-H	O=C(O)N(c1ccc(F)cc1)C1[CH]O1 + [H]	432.5

CC(OO)c1ccc(F)cc1:

bond	radicals formed	bond dissociation enthalpy (kJ/mol)
C-O	C[CH]c1ccc(F)cc1 + [O]O	251.3
O-O	CC([O])c1ccc(F)cc1 + [OH]	192.4
C-F	CC(OO)c1cc[c]cc1 + [F]	529.5
C-H	[CH2]C(OO)c1ccc(F)cc1 + [H]	431.3
O-H	CC(O[O])c1ccc(F)cc1 + [H]	362.3
C-H	CC(OO)c1[c]cc(F)cc1 + [H]	473.8
C-H	CC(OO)c1c[c]c(F)cc1 + [H]	482.3

O=C1C=CC(=O)C([SiH3])=C1:

bond	radicals formed	bond dissociation enthalpy (kJ/mol)
C-Si	O=C1[C]=CC(=O)C=C1 + [SiH3]	418.0
C-H	O=C1[C]=CC(=O)C([SiH3])=C1 + [H]	472.2
C-H	O=C1C=[C]C(=O)C([SiH3])=C1 + [H]	470.5
Si-H	O=C1C=CC(=O)C([SiH2])=C1 + [H]	379.0
C-H	O=C1[C]=C([SiH3])C(=O)C=C1 + [H]	465.5

CC(CCc1ccccc1)C[Si](C)(C)C:

bond	radicals formed	bond dissociation enthalpy (kJ/mol)
C-C	[CH3] + C[Si](C)(C)C[CH]CCc1ccccc1	353.2
C-C	C[CH]C[Si](C)(C)C + [CH2]Cc1ccccc1	360.5
C-C	[CH2]C(C)C[Si](C)(C)C + [CH2]c1ccccc1	326.6
C-C	[CH2]CC(C)C[Si](C)(C)C + [c]1ccccc1	433.6
C-C	C[CH]CCc1ccccc1 + [CH2][Si](C)(C)C	356.2
C-Si	[CH2]C(C)CCc1ccccc1 + C[Si](C)C	376.6
C-Si	CC(CCc1ccccc1)C[Si](C)C + [CH3]	385.0
C-H	[CH2]C(CCc1ccccc1)C[Si](C)(C)C + [H]	424.2
C-H	C[C](CCc1ccccc1)C[Si](C)(C)C + [H]	397.1
C-H	CC([CH]Cc1ccccc1)C[Si](C)(C)C + [H]	409.3
C-H	CC(C[CH]c1ccccc1)C[Si](C)(C)C + [H]	369.9
C-H	CC(CCc1[c]cccc1)C[Si](C)(C)C + [H]	470.5
C-H	CC(CCc1c[c]ccc1)C[Si](C)(C)C + [H]	470.7
C-H	CC(CCc1cc[c]cc1)C[Si](C)(C)C + [H]	472.5
C-H	CC([CH][Si](C)(C)C)CCc1ccccc1 + [H]	402.2
C-H	[CH2][Si](C)(C)CC(C)CCc1ccccc1 + [H]	420.6

O=Cc1ccc2cccnc2c1:

bond	radicals formed	bond dissociation enthalpy (kJ/mol)
C-C	[CH]=O + [c]1ccc2cccnc2c1	415.7
C-H	O=[C]c1ccc2cccnc2c1 + [H]	382.5
C-H	O=Cc1[c]cc2cccnc2c1 + [H]	481.5
C-H	O=Cc1c[c]c2cccnc2c1 + [H]	472.5
C-H	O=Cc1ccc2[c]ccnc2c1 + [H]	471.5
C-H	O=Cc1ccc2c[c]cnc2c1 + [H]	474.8
C-H	O=Cc1ccc2cc[c]nc2c1 + [H]	445.9
C-H	O=Cc1[c]c2ncccc2cc1 + [H]	484.0

CC(C)(C)C(CCl)CCC(N)=O:

bond	radicals formed	bond dissociation enthalpy (kJ/mol)
C-C	[CH3] + C[C](C)C(CCl)CCC(N)=O	349.9
C-C	C[C](C)C + NC(=O)CC[CH]CCl	335.1
C-C	CC(C)(C)[CH]CCC(N)=O + [CH2]Cl	353.8
C-Cl	[CH2]C(CCC(N)=O)C(C)(C)C + [Cl]	347.4
C-C	CC(C)(C)[CH]CCl + [CH2]CC(N)=O	355.1
C-C	[CH2]C(CCl)C(C)(C)C + [CH2]C(N)=O	357.1
C-C	[CH2]CC(CCl)C(C)(C)C + N[C]=O	366.7
C-N	CC(C)(C)C(CCl)CC[C]=O + [NH2]	414.8
C-H	[CH2]C(C)(C)C(CCl)CCC(N)=O + [H]	424.7
C-H	CC(C)(C)[C](CCl)CCC(N)=O + [H]	391.0
C-H	CC(C)(C)C([CH]Cl)CCC(N)=O + [H]	397.9
C-H	CC(C)(C)C([CH]CC(N)=O)CCl + [H]	412.8
C-H	CC(C)(C)C(CCl)C[CH]C(N)=O + [H]	392.6
N-H	CC(C)(C)C(CCl)CCC([NH])=O + [H]	469.4